# Geometry of Cc1ccc(C[C@](N)(O)C=O)cc1, C10H13NO2, calculated (gas phase, Å, at the energy minimum)

26
C10H13NO2
C -1.86 1.71 3.33
C -1.28 1.25 2.03
C -2.02 0.48 1.14
C -1.49 0.08 -0.09
C -0.19 0.44 -0.45
C 0.39 -0.02 -1.75
C 1.30 -1.26 -1.59
N 0.55 -2.34 -1.01
O 2.45 -0.92 -0.86
C 1.72 -1.71 -2.98
O 2.87 -1.67 -3.35
C 0.56 1.20 0.44
C 0.02 1.60 1.66
H -2.57 0.99 3.72
H -1.09 1.87 4.07
H -2.40 2.66 3.20
H -3.03 0.19 1.40
H -2.09 -0.51 -0.76
H 1.00 0.77 -2.20
H -0.41 -0.27 -2.45
H 0.08 -2.02 -0.17
H 1.17 -3.09 -0.75
H 3.20 -1.03 -1.46
H 0.91 -2.07 -3.63
H 1.58 1.47 0.19
H 0.62 2.19 2.34

Rotational constants (GHz): 2.355, 0.384, 0.363